# Electron affinities of radicals (calculated, isolated molecules, 298.15 K, from a machine-learned potential, ±0.5 kcal/mol)

| radical | anion | electron affinity (kcal/mol) |
| --- | --- | --- |
| CCOC1=N[N]N=N1 | CCOc1nn[n-]n1 | 82.8 |